# Enthalpies of homolysis, computed (isolated molecules, 298.15 K, some bonds left out, from a machine-learned potential, ±0.4 kcal/mol)

## COC(CN)OC

bond: radicals formed, enthalpy of homolysis (kcal/mol)
N-H: COC(C[NH])OC + hydrogen atom ([H]), 100.5
C-H: CO[C](CN)OC + hydrogen atom ([H]), 96.0
C-H: [CH2]OC(CN)OC + hydrogen atom ([H]), 96.0
C-H: COC([CH]N)OC + hydrogen atom ([H]), 91.3
C-O: methoxy radical (C[O]) + CO[CH]CN, 88.6
C-N: [CH2]C(OC)OC + amino radical ([NH2]), 86.9
C-C: CO[CH]OC + [CH2]N, 81.8
C-O: methyl radical ([CH3]) + COC([O])CN, 80.9

## N#CC1CCCC1F

C-C: [C]#N + FC1[CH]CCC1, 117.3
C-F: N#CC1[CH]CCC1 + fluorine atom ([F]), 112.4
C-H: N#CC1CCC[C]1F + hydrogen atom ([H]), 100.1
C-H: N#CC1[CH]CCC1F + hydrogen atom ([H]), 98.4
C-H: N#CC1CC[CH]C1F + hydrogen atom ([H]), 98.0
C-H: N#CC1C[CH]CC1F + hydrogen atom ([H]), 97.4
C-H: N#C[C]1CCCC1F + hydrogen atom ([H]), 90.4

## Oc1ccsc1

C-H: Oc1[c]scc1 + hydrogen atom ([H]), 118.9
C-H: Oc1c[c]sc1 + hydrogen atom ([H]), 117.8
C-H: Oc1[c]csc1 + hydrogen atom ([H]), 116.1
C-O: hydroxyl radical ([OH]) + [c]1ccsc1, 111.0
O-H: [O]c1ccsc1 + hydrogen atom ([H]), 82.6

## C=C(C)C(C)=[N+]=[N-]

C-H: [CH]=C(C)C(C)=[N+]=[N-] + hydrogen atom ([H]), 112.8
C-H: [CH2]C(=C)C(C)=[N+]=[N-] + hydrogen atom ([H]), 90.4
C-C: C=C(C)[C]=[N+]=[N-] + methyl radical ([CH3]), 84.5
C-C: C=[C]C(C)=[N+]=[N-] + methyl radical ([CH3]), 80.8
C-H: [CH2]C(=[N+]=[N-])C(=C)C + hydrogen atom ([H]), 76.7

## CC(=O)C(C)Cl

C-H: [CH2]C(Cl)C(C)=O + hydrogen atom ([H]), 101.7
C-H: [CH2]C(=O)C(C)Cl + hydrogen atom ([H]), 95.9
C-H: C[C](Cl)C(C)=O + hydrogen atom ([H]), 86.3
C-C: methyl radical ([CH3]) + CC(Cl)[C]=O, 85.3
C-C: CC(=O)[CH]Cl + methyl radical ([CH3]), 80.6
C-C: acetyl radical (C[C]=O) + C[CH]Cl, 79.1
C-Cl: C[CH]C(C)=O + chlorine atom ([Cl]), 74.3

## CC(C)C1C=COC=C1

C-H: CC(C)C1C=[C]OC=C1 + hydrogen atom ([H]), 113.2
C-H: CC(C)C1[C]=COC=C1 + hydrogen atom ([H]), 112.8
C-H: [CH2]C(C)C1C=COC=C1 + hydrogen atom ([H]), 101.4
C-H: C[C](C)C1C=COC=C1 + hydrogen atom ([H]), 96.9
C-C: methyl radical ([CH3]) + C[CH]C1C=COC=C1, 88.6
C-H: CC(C)[C]1C=COC=C1 + hydrogen atom ([H]), 74.9
C-C: isopropyl radical (C[CH]C) + [CH]1C=COC=C1, 62.3

## CC(=O)C1C=C1

C-H: CC(=O)C1[C]=C1 + hydrogen atom ([H]), 109.4
C-H: [CH2]C(=O)C1C=C1 + hydrogen atom ([H]), 96.4
C-C: acetyl radical (C[C]=O) + [CH]1C=C1, 86.6
C-C: methyl radical ([CH3]) + O=[C]C1C=C1, 84.3

## CC1CCCC(N)N1

C-H: [CH2]C1CCCC(N)N1 + hydrogen atom ([H]), 102.2
N-H: CC1CCCC([NH])N1 + hydrogen atom ([H]), 101.7
C-H: CC1[CH]CCC(N)N1 + hydrogen atom ([H]), 100.8
C-H: CC1CC[CH]C(N)N1 + hydrogen atom ([H]), 100.7
C-H: CC1C[CH]CC(N)N1 + hydrogen atom ([H]), 98.9
N-H: CC1CCCC(N)[N]1 + hydrogen atom ([H]), 95.1
C-H: C[C]1CCCC(N)N1 + hydrogen atom ([H]), 91.1
C-H: CC1CCC[C](N)N1 + hydrogen atom ([H]), 90.8
C-C: methyl radical ([CH3]) + NC1CCC[CH]N1, 83.6
C-N: CC1CCC[CH]N1 + amino radical ([NH2]), 83.1